**Computed bonds broken and formed (isolated molecules, 298.15 K, bond dissociation enthalpies in kJ/mol, machine-learned potential, ±3 kJ/mol)**

COC(=O)Cc1cccc(C(=O)N=[N+]=[N-])c1 + Cl (hydrogen chloride) → COC(=O)Cc1cccc(C(=O)N=[N+]=[N-])c1Cl + [H][H] (hydrogen)
Broken: C-H in COC(=O)Cc1cccc(C(=O)N=[N+]=[N-])c1 476, Cl-H in Cl (hydrogen chloride) 431
Formed: C-Cl in COC(=O)Cc1cccc(C(=O)N=[N+]=[N-])c1Cl 385, H-H in [H][H] (hydrogen) 435
ΔH = 907 - 820 = 87 kJ/mol